# Bond strengths of CCc1ccccn1 (calculated, gas phase, 298.15 K, ±0.02 eV)

bond,radicals formed,bond dissociation enthalpy (eV)
C-H,CCc1cc[c]cn1 + [H],4.921
C-H,CCc1[c]cccn1 + [H],4.886
C-H,CCc1c[c]ccn1 + [H],4.846
C-H,CCc1ccc[c]n1 + [H],4.634
C-H,[CH2]Cc1ccccn1 + [H],4.418
C-C,[CH2]C + [c]1ccccn1,4.287
C-H,C[CH]c1ccccn1 + [H],3.799
C-C,[CH3] + [CH2]c1ccccn1,3.425